# Conformers (calculated, gas phase, atoms numbered as in the SMILES, hydrogens last, ±0.4 kJ/mol)

## C=CCS/C=C\C(N)=O

conformer: shape, relative energy (kJ/mol)
1: C1-C2-C3-S4 118°; C2-C3-S4-C5 -64°; C3-S4-C5-C6 -165°; C5-C6-C7-N8 17°; C6-C7-N8-H17 173°, 0.0
2: C1-C2-C3-S4 -119°; C2-C3-S4-C5 64°; C3-S4-C5-C6 -173°; C5-C6-C7-N8 20°; C6-C7-N8-H17 18°, 0.9
3: C1-C2-C3-S4 118°; C2-C3-S4-C5 74°; C3-S4-C5-C6 -161°; C5-C6-C7-N8 17°; C6-C7-N8-H17 173°, 4.9
4: C1-C2-C3-S4 0°; C2-C3-S4-C5 70°; C3-S4-C5-C6 -167°; C5-C6-C7-N8 17°; C6-C7-N8-H17 15°, 5.0
5: C1-C2-C3-S4 -113°; C2-C3-S4-C5 -165°; C3-S4-C5-C6 -159°; C5-C6-C7-N8 14°; C6-C7-N8-H17 173°, 6.1

## C1C[C@@H](C[C@@H]2CCOCO2)C[C@@H]2OCS[C@H]2C1

1: C2-C3-C4-C5 -55°; C3-C4-C5-C6 -61°; C4 on C5 equatorial, 0.0
2: C2-C3-C4-C5 54°; C3-C4-C5-C6 178°; C4 on C5 equatorial, 2.4
3: C2-C3-C4-C5 -174°; C3-C4-C5-C6 -106°; C4 on C5 equatorial, 6.5
4: C2-C3-C4-C5 -59°; C3-C4-C5-C6 87°; C4 on C5 equatorial, 9.4
5: C2-C3-C4-C5 77°; C3-C4-C5-C6 75°; C4 on C5 equatorial, 9.5

## C1C[C@@H](C[C@@H]2CCOCO2)C[C@H]2OCS[C@@H]2C1

1: C2-C3-C4-C5 -175°; C3-C4-C5-C6 179°; C4 on C5 equatorial, 0.0
2: C2-C3-C4-C5 50°; C3-C4-C5-C6 -174°; C4 on C5 equatorial, 6.2
3: C2-C3-C4-C5 -60°; C3-C4-C5-C6 -57°; C4 on C5 equatorial, 6.3
4: C2-C3-C4-C5 -170°; C3-C4-C5-C6 -89°; C4 on C5 equatorial, 11.2
5: C2-C3-C4-C5 61°; C3-C4-C5-C6 -89°; C4 on C5 equatorial, 15.1

## C1C[C@@H](C[C@H]2CCOCO2)C[C@@H]2OCS[C@@H]2C1

1: C2-C3-C4-C5 -58°; C3-C4-C5-C6 -177°; C4 on C5 equatorial, 0.0
2: C2-C3-C4-C5 -168°; C3-C4-C5-C6 61°; C4 on C5 equatorial, 0.5
3: C2-C3-C4-C5 -168°; C3-C4-C5-C6 157°; C4 on C5 equatorial, 3.4
4: C2-C3-C4-C5 -62°; C3-C4-C5-C6 -47°; C4 on C5 equatorial, 6.8
5: C2-C3-C4-C5 -145°; C3-C4-C5-C6 -55°; C4 on C5 equatorial, 7.2

## CP(C)C[C@@H](Cl)Br

1: C1-P2-C4-C5 163°; P2-C4-C5-Cl6 66°, 0.0
2: C1-P2-C4-C5 166°; P2-C4-C5-Cl6 60°, 3.0
3: C1-P2-C4-C5 101°; P2-C4-C5-Cl6 -58°, 5.6
4: C1-P2-C4-C5 56°; P2-C4-C5-Cl6 81°, 7.8
5: C1-P2-C4-C5 77°; P2-C4-C5-Cl6 -54°, 17.8

## OC[C@@H](CNc1nc2c([nH]1)CCNC2)N1CNCc2cnccc21

1: H25-O1-C2-C3 34°; O1-C2-C3-C4 -61°; C2-C3-C4-N5 60°; C3-C4-N5-C6 103°; C4-N5-C6-N7 104°; hydrogen bond N10-H···N17 1.99 Å, 0.0
2: H25-O1-C2-C3 -174°; O1-C2-C3-C4 67°; C2-C3-C4-N5 73°; C3-C4-N5-C6 91°; C4-N5-C6-N7 -173°, 2.5
3: H25-O1-C2-C3 48°; O1-C2-C3-C4 58°; C2-C3-C4-N5 -172°; C3-C4-N5-C6 67°; C4-N5-C6-N7 10°, 4.9
4: H25-O1-C2-C3 13°; O1-C2-C3-C4 59°; C2-C3-C4-N5 -143°; C3-C4-N5-C6 64°; C4-N5-C6-N7 11°; hydrogen bond O1-H···N7 2.04 Å, 5.3
5: H25-O1-C2-C3 176°; O1-C2-C3-C4 167°; C2-C3-C4-N5 157°; C3-C4-N5-C6 52°; C4-N5-C6-N7 27°, 5.5